## Computed enthalpies of isomers of C11H13FO2 (isolated molecules, 298.15 K, from a machine-learned potential, ±3 kJ/mol)

{"isomer": "O=C(CCc1ccccc1)[C@H](O)CF", "relative_enthalpy_kj_per_mol": 68.2}
{"isomer": "C[C@H](CF)OC(=O)Cc1ccccc1", "relative_enthalpy_kj_per_mol": 25.5}
{"isomer": "CC(C)c1cccc(C(=O)OCF)c1", "relative_enthalpy_kj_per_mol": 8.7}
{"isomer": "O=C(O)[C@H](CF)CCc1ccccc1", "relative_enthalpy_kj_per_mol": 0.0}
{"isomer": "C=C[C@H](CF)OC/C=C/c1ccco1", "relative_enthalpy_kj_per_mol": 281.1}
{"isomer": "CC[C@H](O)C(=O)Cc1ccc(F)cc1", "relative_enthalpy_kj_per_mol": 57.9}
{"isomer": "CC(=O)CC[C@H](F)Oc1ccccc1", "relative_enthalpy_kj_per_mol": 56.7}
{"isomer": "C=CCOCOCc1ccc(F)cc1", "relative_enthalpy_kj_per_mol": 202.7}